# Calculated electron affinities of radicals (isolated molecules, 298.15 K, ±2 kJ/mol)

radical           anion              electron affinity (kJ/mol)
CS[C](O)C(=O)OCF  CS[C-](O)C(=O)OCF  172